Computed enthalpies of homolysis of O=[N+]([O-])C1CCCC1F (gas phase, 298.15 K, ±0.02 eV)

bond	radicals formed	enthalpy of homolysis (eV)
C-F	O=[N+]([O-])C1[CH]CCC1 + [F] (fluorine atom)	4.792
C-H	O=[N+]([O-])C1CC[CH]C1F + [H] (hydrogen atom)	4.274
C-H	O=[N+]([O-])C1CCC[C]1F + [H] (hydrogen atom)	4.260
C-H	O=[N+]([O-])C1C[CH]CC1F + [H] (hydrogen atom)	4.251
C-H	O=[N+]([O-])C1[CH]CCC1F + [H] (hydrogen atom)	4.230
C-H	O=[N+]([O-])[C]1CCCC1F + [H] (hydrogen atom)	4.132
C-N	O=[N+][O-] + FC1[CH]CCC1	2.552